Reaction energies, calculated (isolated molecules, 298.15 K, ±0.6 kcal/mol)

reaction: type | ΔH (kcal/mol)
CC(C)CC(Cl)=C=O + ClCl -> CC(C)C(Cl)C(Cl)=C=O + Cl: chlorination of a saturated carbon | -28.8
CC(C)CC=C=O + ClCl -> CC(CCl)CC=C=O + Cl: chlorination of a saturated carbon | -29.1
CC(F)=C=O + C -> CC + O=C=CF: exchange of groups with methane | 7.1